Geometry of c1ccc(-c2ccc3c(C4CC4)c[nH]c3c2)cc1, C17H15N, computed (gas phase, Å, at the energy minimum)

33
c1ccc(-c2ccc3c(C4CC4)c[nH]c3c2)cc1
H -1.781 -3.016 4.782
H 1.097 3.510 -2.473
C 3.107 0.255 -3.468
C 1.727 1.531 -1.704
H 2.483 2.228 -4.261
C -1.264 -1.850 3.060
H 2.226 -1.107 -0.494
H -0.934 3.198 -1.032
C -0.155 1.329 -0.405
C 1.042 0.680 -0.771
H -3.477 -0.493 0.892
H 3.884 1.273 -1.681
H 4.278 2.073 -3.994
C -0.777 -0.478 1.023
C 3.287 1.720 -3.751
N -0.193 2.525 -1.080
C -1.724 -1.124 1.958
H -4.221 -2.836 4.397
C 0.938 2.638 -1.861
H -5.061 -1.559 2.448
H -0.201 -1.920 3.243
H 2.179 -0.201 -3.777
C -1.068 0.770 0.485
C -3.998 -1.637 2.629
H 0.615 -2.118 1.074
C 1.324 -0.576 -0.219
C -3.104 -1.027 1.756
C 3.029 1.258 -2.345
C 0.422 -1.136 0.664
C -2.157 -2.462 3.932
C -3.527 -2.358 3.721
H -1.971 1.294 0.769
H 3.977 -0.382 -3.519

Rotational constants (GHz): 1.435, 0.185, 0.170